**Computed enthalpies of isomers (isolated molecules, 298.15 K)**

**C11H12O3 (±0.6 kcal/mol)**

| isomer | ΔH relative to the lowest isomer listed (kcal/mol) |
| --- | --- |
| CC(=O)COC(=O)Cc1ccccc1 | 0.0 |
| C=COC(=O)Cc1ccc(OC)cc1 | 24.4 |
| O=C(Cc1ccccc1)OC[C@H]1CO1 | 29.0 |
| C#CCC(=O)O[C@H](C)Cc1ccco1 | 52.9 |

**C9H19N (±0.2 kcal/mol)**

| isomer | ΔH relative to the lowest isomer listed (kcal/mol) |
| --- | --- |
| CC(C)[C@H]1CCCC[C@@H]1N | 0.0 |
| CC(C)[C@H]1CCCC[C@H]1N | 1.0 |

**C17H25NS (±0.3 kcal/mol)**

| isomer | ΔH relative to the lowest isomer listed (kcal/mol) |
| --- | --- |
| CN(c1ccccc1)[C@H]1CC[C@H]2CCCC[C@@H]2CS1 | 0.0 |
| CN(c1ccccc1)[C@H]1CC[C@@H]2CCCC[C@H]2CS1 | 0.2 |
| CN(c1ccccc1)[C@H]1CC[C@H]2CCCC[C@H]2CS1 | 2.1 |
| CN(c1ccccc1)[C@H]1CC[C@@H]2CCCC[C@@H]2CS1 | 4.6 |